Acidities (calculated, gas phase, 298.15 K, ±2 kJ/mol):

CC(C)(C)CNC(=O)C(N)C#N:

ion formed: atom | deprotonation enthalpy (kJ/mol)
CC(C)(C)C[N-]C(=O)C(N)C#N: N | 1436.2
CC(C)(C)CNC(=O)[C-](N)C#N: C | 1446.6
CC(C)(C)CNC(=O)C([NH-])C#N: N | 1511.2

CC(C)(C)CNC(=O)C(N)C(=O)O:

CC(C)(C)CNC(=O)C(N)C(=O)[O-]: O | 1386.0
CC(C)(C)C[N-]C(=O)C(N)C(=O)O: N | 1416.8
CC(C)(C)CNC(=O)[C-](N)C(=O)O: C | 1430.7